# Bonds broken and formed (computed, isolated molecules, 298.15 K, bond dissociation enthalpies in kcal/mol, from a machine-learned potential, ±0.5 kcal/mol)

C=CCC(=O)CCl + water, O -> allyl alcohol, C=CCO + O=CCCl: ΔH 18.9 kcal/mol
  broken: C-C in C=CCC(=O)CCl 68.8, O-H in water, O 118.6
  formed: C-O in allyl alcohol, C=CCO 79.2, C-H in O=CCCl 89.3

CC(=O)CC#CCS + water, O -> methanol, CO + O=CCC#CCS: ΔH 22.7 kcal/mol
  broken: C-C in CC(=O)CC#CCS 85.9, O-H in water, O 118.6
  formed: C-O in methanol, CO 91.8, C-H in O=CCC#CCS 90.0